Computed bond dissociation enthalpy by substituent (gas phase, 298.15 K, from a machine-learned potential, ±0.5 kcal/mol)

substituent: molecule, product, bond dissociation enthalpy (kcal/mol)
4-cyanophenyl: N#Cc1ccc(C(N)CCl)cc1, N#Cc1ccc([C](N)CCl)cc1 + [H], 79.8
isopropyl: CC(C)C(N)CCl, CC(C)[C](N)CCl + [H], 88.2
methyl: CC(N)CCl, C[C](N)CCl + [H], 88.7
methoxymethyl: COCC(N)CCl, COC[C](N)CCl + [H], 88.8
propargyl: C#CCC(N)CCl, C#CC[C](N)CCl + [H], 89.1
carboxymethyl: NC(CCl)CC(=O)O, N[C](CCl)CC(=O)O + [H], 89.3
allyl: C=CCC(N)CCl, C=CC[C](N)CCl + [H], 89.5
H: NCCCl, N[CH]CCl + [H], 89.6
2-hydroxyethyl: NC(CCl)CCO, N[C](CCl)CCO + [H], 89.9